Calculated isomers (gas phase, 298.15 K, from a machine-learned potential, ±0.2 kcal/mol)

C13H23NOS

{"isomer": "OCCN1C[C@H]2CCSC[C@@H]3CCC[C@@]32C1", "delta_h_relative_to_the_lowest_isomer_listed_kcal_per_mol": 0.0}
{"isomer": "OCCN1C[C@H]2CCSC[C@H]3CCC[C@@]32C1", "delta_h_relative_to_the_lowest_isomer_listed_kcal_per_mol": 0.5}
{"isomer": "OCCN1C[C@H]2CCSC[C@H]3CCC[C@]32C1", "delta_h_relative_to_the_lowest_isomer_listed_kcal_per_mol": 1.3}
{"isomer": "OCCN1C[C@H]2CCSC[C@@H]3CCC[C@]32C1", "delta_h_relative_to_the_lowest_isomer_listed_kcal_per_mol": 8.9}

C11H18OS

{"isomer": "C=C[C@H](CCO)S/C=C/C1CCC1", "delta_h_relative_to_the_lowest_isomer_listed_kcal_per_mol": 0.0}
{"isomer": "C=C[C@H](CCO)S/C=C\\C1CCC1", "delta_h_relative_to_the_lowest_isomer_listed_kcal_per_mol": 0.2}

C5H7ClO2S

{"isomer": "CSCOC(=O)/C=C/Cl", "delta_h_relative_to_the_lowest_isomer_listed_kcal_per_mol": 0.0}
{"isomer": "CSCOC(=O)/C=C\\Cl", "delta_h_relative_to_the_lowest_isomer_listed_kcal_per_mol": 2.4}

C19H27NO2

{"isomer": "C[C@]12CCCCC[C@H]1[C@H](C(=O)NCOc1ccccc1)CC2", "delta_h_relative_to_the_lowest_isomer_listed_kcal_per_mol": 0.0}
{"isomer": "C[C@]12CCCCC[C@@H]1[C@@H](C(=O)NCOc1ccccc1)CC2", "delta_h_relative_to_the_lowest_isomer_listed_kcal_per_mol": 0.1}
{"isomer": "C[C@]12CCCCC[C@H]1[C@@H](C(=O)NCOc1ccccc1)CC2", "delta_h_relative_to_the_lowest_isomer_listed_kcal_per_mol": 4.0}
{"isomer": "C[C@]12CCCCC[C@@H]1[C@H](C(=O)NCOc1ccccc1)CC2", "delta_h_relative_to_the_lowest_isomer_listed_kcal_per_mol": 4.3}